## Conformers (computed, isolated molecules, atoms numbered as in the SMILES, hydrogens last, ±0.1 kcal/mol)

### O[C@H](c1ccccc1)[C@]12CCCC[C@H]1NC[C@H]1CCNC[C@@H]12

conformer	shape	ΔE (kcal/mol)
1	H23-O1-C2-C3 95°; O1-C2-C3-C4 140°; O1-C2-C9-C10 180°; hydrogen bond O1-H···N15 1.90 Å	0.00
2	H23-O1-C2-C3 -47°; O1-C2-C3-C4 -31°; O1-C2-C9-C10 -56°	7.71

### O[C@H](c1ccccc1)[C@]12CCCC[C@H]1NC[C@@H]1CCNC[C@@H]12

conformer	shape	ΔE (kcal/mol)
1	H23-O1-C2-C3 -153°; O1-C2-C3-C4 146°; O1-C2-C9-C10 -170°; hydrogen bond O1-H···N20 1.84 Å	0.00
2	H23-O1-C2-C3 -35°; O1-C2-C3-C4 -82°; O1-C2-C9-C10 47°	3.97
3	H23-O1-C2-C3 95°; O1-C2-C3-C4 -38°; O1-C2-C9-C10 -178°; hydrogen bond O1-H···N15 1.87 Å	4.98
4	H23-O1-C2-C3 -52°; O1-C2-C3-C4 -23°; O1-C2-C9-C10 67°	5.33
5	H23-O1-C2-C3 66°; O1-C2-C3-C4 -27°; O1-C2-C9-C10 -64°; hydrogen bond O1-H···N20 1.87 Å	5.67

### O[C@H](c1ccccc1)[C@]12CCCC[C@@H]1NC[C@H]1CCNC[C@@H]12

conformer	shape	ΔE (kcal/mol)
1	H23-O1-C2-C3 -53°; O1-C2-C3-C4 -52°; O1-C2-C9-C10 53°; C2 on C9 axial; C22 on C9 equatorial; N15 on C14 equatorial; C2 on C9 axial; C10 on C9 equatorial; C13 on C14 equatorial; C18 on C17 equatorial; C21 on C22 equatorial; C16 on C17 equatorial; C9 on C22 equatorial	0.00
2	H23-O1-C2-C3 144°; O1-C2-C3-C4 152°; O1-C2-C9-C10 142°; hydrogen bond O1-H···N15 1.75 Å	2.34
3	H23-O1-C2-C3 150°; O1-C2-C3-C4 -24°; O1-C2-C9-C10 138°; hydrogen bond O1-H···N15 1.75 Å	2.70